**Geometry, calculated (isolated molecules, Å, at the energy minimum)**

CCC[C@](O)(OC)[Si](C)(C)C, C8H20O2Si

31
CCC[C@](O)(OC)[Si](C)(C)C C8H20O2Si
H 1.360 1.504 -0.091
H 3.498 0.669 -1.306
H 0.112 -2.044 3.124
C 1.884 -0.541 -0.520
H 3.944 -0.295 0.097
C -0.126 0.294 0.827
C -1.538 -1.382 -1.411
C -3.073 0.667 0.224
H -0.866 2.585 -1.295
H 1.323 -0.560 -1.456
C 1.315 0.529 0.399
C 3.356 -0.297 -0.821
H 3.762 -1.066 -1.477
H -0.630 -1.640 -1.954
H 1.930 0.618 1.299
H 1.751 -1.525 -0.065
O -0.313 -0.954 1.481
C -0.990 1.629 -1.804
H 1.550 -1.442 2.280
Si -1.428 0.285 -0.584
H -0.061 1.405 -2.331
O -0.402 1.368 1.727
H -1.714 -2.156 -0.664
H -3.280 -0.030 1.038
H -3.114 1.684 0.616
C 0.534 -1.194 2.596
H -2.368 -1.396 -2.120
H -1.326 1.301 1.985
H -1.776 1.746 -2.552
H -3.880 0.569 -0.504
H 0.565 -0.331 3.261

Rotational constants (GHz): 1.078, 0.734, 0.594

CCC[C@](O)(S)OC, C5H12O2S

20
CCC[C@](O)(S)OC C5H12O2S
C -0.021 -0.446 -0.560
H -2.651 1.239 -1.116
C 2.151 -1.581 -0.005
O -2.143 0.431 -0.989
C -1.435 0.623 1.761
H 1.903 0.495 -0.528
H 2.276 -1.937 -1.028
H -0.571 -1.221 -0.019
H -1.579 1.285 2.610
H 1.292 0.086 1.054
H -0.723 -0.158 2.034
H 1.636 -2.362 0.556
H -2.385 0.168 1.485
O -0.935 1.441 0.712
H 3.142 -1.458 0.429
C 1.370 -0.276 0.028
H -0.295 1.477 -2.716
C -0.876 0.812 -0.541
H 0.041 -0.784 -1.595
S -0.196 2.166 -1.574

Rotational constants (GHz): 1.959, 1.261, 0.983

COC(=O)[C@](O)(CF)OC, C5H9FO4

19
COC(=O)[C@](O)(CF)OC C5H9FO4
H -1.313 1.209 1.357
O -0.259 -1.551 1.014
O -0.835 1.290 -0.667
H 2.331 -1.573 1.572
H -2.684 1.020 0.236
C 0.385 -0.063 -2.078
H -0.209 0.170 -2.958
H 2.941 0.085 1.840
O -1.650 -0.830 -1.103
H 1.193 0.650 -1.947
C 2.059 -0.537 1.750
C -1.737 1.530 0.402
O 1.338 -0.021 0.621
H -1.896 2.603 0.427
H -1.706 -1.480 -0.390
H 1.446 -0.474 2.645
F 0.925 -1.327 -2.222
C -0.525 -0.057 -0.864
C 0.197 -0.642 0.365

Rotational constants (GHz): 1.509, 1.257, 0.945

COC(=O)[C@](O)(COC(F)(F)F)OC, C6H9F3O5

23
COC(=O)[C@](O)(COC(F)(F)F)OC C6H9F3O5
H -1.922 -0.318 -0.802
H -2.153 1.986 -1.146
C -0.851 -0.378 -0.617
O -0.507 -1.700 -0.189
F -0.048 -2.470 -2.227
C 3.197 0.086 0.381
H -2.476 2.206 0.594
C -0.474 0.549 0.527
H -1.644 3.474 -0.332
O -1.325 0.310 1.591
H -0.284 -0.112 -1.506
O 1.828 0.275 -0.011
C 0.970 0.321 0.993
H 3.305 -0.862 0.900
H 3.764 0.090 -0.541
O -0.483 1.888 0.102
F -0.351 -3.814 -0.570
H 3.511 0.896 1.033
H -0.787 0.364 2.392
C -0.730 -2.663 -1.091
O 1.250 0.224 2.161
C -1.772 2.403 -0.212
F -2.019 -2.756 -1.433

Rotational constants (GHz): 0.883, 0.481, 0.384

COC(=O)[C@](O)(CS(C)(=O)=O)OC, C6H12O6S

25
COC(=O)[C@](O)(CS(C)(=O)=O)OC C6H12O6S
H -1.449 3.080 -1.438
H 1.944 0.665 0.257
H -0.240 1.915 3.429
C 0.206 0.080 0.763
O 0.728 1.823 -0.809
C -1.762 2.066 -1.670
H 1.407 -3.574 -0.018
H -1.549 -1.141 0.517
C 1.496 -2.799 -0.773
H 2.209 -2.036 -0.482
S -0.082 -2.052 -1.013
H -2.839 2.003 -1.760
O 1.589 -0.066 0.786
O -1.417 1.182 -0.591
H 1.281 1.736 2.529
O -0.307 0.506 1.997
H -1.274 1.726 -2.579
C 0.195 1.757 2.449
O -1.043 -3.100 -1.192
C -0.468 -1.262 0.535
O 0.053 -1.025 -2.009
C -0.126 1.121 -0.326
H -0.199 -1.938 1.345
H 1.754 -3.236 -1.736
H -0.106 2.570 1.785

Rotational constants (GHz): 1.036, 0.587, 0.477

COC(=O)[C@](O)(CSC)OC, C6H12O4S

23
COC(=O)[C@](O)(CSC)OC C6H12O4S
C -0.244 -0.288 -1.516
H -3.101 0.374 -1.601
C -2.999 -0.671 -1.316
H 2.954 2.000 1.333
H -0.205 -1.484 2.335
H -2.939 -0.758 -0.237
H -1.300 -0.134 2.720
H 3.213 2.076 -0.417
C 2.493 2.246 0.380
O 2.643 -0.370 0.309
H 0.424 0.176 2.449
H -0.579 0.746 -1.544
O -0.755 -0.219 0.781
H -3.855 -1.227 -1.692
H 0.583 -0.414 -2.213
O 1.325 1.445 0.172
C 1.561 0.124 0.160
C 0.249 -0.638 -0.108
H -0.184 -2.452 -0.422
C -0.429 -0.436 2.147
S -1.546 -1.384 -2.110
H 2.147 3.273 0.373
O 0.541 -1.985 0.019

Rotational constants (GHz): 1.557, 0.594, 0.568